## Bonds broken and formed, calculated (gas phase, 298.15 K, bond dissociation enthalpies in kJ/mol, ±1.9 kJ/mol)

C=C(C)C1C=C1 + [H][H] -> C=CC1C=C1 + C
Broken: C-C in C=C(C)C1C=C1 415.8, H-H in [H][H] 435.4
Formed: C-H in C=CC1C=C1 455.6, C-H in C 438.0
ΔH = 851.2 - 893.6 = -42.4 kJ/mol

C#CCCCCC#N + [H][H] -> C#CCCC + CC#N
Broken: C-C in C#CCCCCC#N 350.8, H-H in [H][H] 435.4
Formed: C-H in C#CCCC 425.1, C-H in CC#N 403.1
ΔH = 786.2 - 828.2 = -42.0 kJ/mol

C=CC1COO1 + ClCl -> ClC1COO1 + C=CCl
Broken: C-C in C=CC1COO1 415.3, Cl-Cl in ClCl 242.0
Formed: C-Cl in ClC1COO1 345.6, C-Cl in C=CCl 396.0
ΔH = 657.3 - 741.6 = -84.3 kJ/mol